Interaction energies of CCC(=O)CO and c1ccncc1, C···N (computed, gas phase, molecules kept rigid in the shapes that they have in contact, zero with the same shapes far apart, ±0.1 kcal/mol)

distance (Å),interaction energy (kcal/mol)
2.62,-3.5
2.82,-5.8
3.02,-6.3
3.22,-6.0
3.42,-5.3
3.72,-4.2
4.02,-3.2
4.52,-2.1
5.02,-1.3
6.02,-0.6
7.02,-0.3
9.02,-0.1